## Computed reaction energies (gas phase, 298.15 K, ±0.8 kcal/mol)

| reaction | ΔH (kcal/mol) | Gibbs energy of reaction (kcal/mol) |
| --- | --- | --- |
| COc1ccc(C(C=O)CC2CC2)cc1 + hydrogen, [H][H] -> CCCCC(C=O)c1ccc(OC)cc1 | -35.6 | -27.6 |
| COc1ccc(C(C=O)CC2CC2)cc1 + water, O -> COc1ccc(C(CC2CC2)C(O)O)cc1 | -7.2 | 4.8 |
| O=C(Oc1ncc(C#CC=NO)s1)c1ccc2cnncc2c1 + nitric acid, O[N+](=O)[O-] -> O=C(Oc1ncc(C#CC=NO)s1)c1ccc2c([N+](=O)[O-])nncc2c1 + water, O | -23.4 | -21.9 |
| O=C(Oc1ncc(C#CC=NO)s1)c1ccc2cnncc2c1 + nitric acid, O[N+](=O)[O-] -> O=C(Oc1nc([N+](=O)[O-])c(C#CC=NO)s1)c1ccc2cnncc2c1 + water, O | -20.4 | -19.0 |
| CC(=O)c1ccc2cc(-c3ccccc3)oc2c1 + methane, C -> ethane, CC + O=Cc1ccc2cc(-c3ccccc3)oc2c1 | 8.5 | 7.6 |
| CC(=O)c1ccc2cc(-c3ccccc3)oc2c1 + chlorine, ClCl -> CC(=O)c1ccc2cc(-c3ccc(Cl)cc3)oc2c1 + hydrogen chloride, Cl | -29.2 | -28.6 |
| COC(=O)n1nnc(C(Cl)C(C)C)n1 + water, O -> CC(C)C(Cl)c1nnn(C(=O)O)n1 + methanol, CO | 5.1 | 4.1 |
| COC(=O)n1nnc(C(Cl)C(C)C)n1 -> COC(=O)n1nnc(C=C(C)C)n1 + hydrogen chloride, Cl | 8.5 | -3.0 |
| NC1OCC(B(O)O)(S(N)(=O)=O)S1 + chlorine, ClCl -> NC1(Cl)OCC(B(O)O)(S(N)(=O)=O)S1 + hydrogen chloride, Cl | -29.7 | -28.7 |
| NC1OCC(B(O)O)(S(N)(=O)=O)S1 + chlorine, ClCl -> NC1OC(Cl)C(B(O)O)(S(N)(=O)=O)S1 + hydrogen chloride, Cl | -31.7 | -31.0 |
| Oc1c[nH]c2ccccc12 + nitric acid, O[N+](=O)[O-] -> O=[N+]([O-])c1cccc2c(O)c[nH]c12 + water, O | -34.1 | -31.5 |
| Oc1c[nH]c2ccccc12 + chlorine, ClCl -> Oc1c[nH]c2ccc(Cl)cc12 + hydrogen chloride, Cl | -29.2 | -28.7 |
| CC(=O)Nc1cccc([N+](=O)[O-])c1C + chlorine, ClCl -> CC(=O)Nc1c(Cl)ccc([N+](=O)[O-])c1C + hydrogen chloride, Cl | -28.2 | -27.3 |
| CC(=O)Nc1cccc([N+](=O)[O-])c1C + chlorine, ClCl -> Cc1c(NC(=O)CCl)cccc1[N+](=O)[O-] + hydrogen chloride, Cl | -27.0 | -25.8 |
| CC(=O)c1cccc(C=CCS)c1 + water, O -> CC(=O)c1cccc(CC(O)CS)c1 | -10.0 | 2.1 |
| CC(=O)c1cccc(C=CCS)c1 + nitric acid, O[N+](=O)[O-] -> CC(=O)c1ccc([N+](=O)[O-])c(C=CCS)c1 + water, O | -25.9 | -24.3 |